**Reaction enthalpies from bond strengths, computed (isolated molecules, 298.15 K, bond dissociation enthalpies in kJ/mol, from a machine-learned potential, ±2 kJ/mol)**

CC(C)c1cocc1C(F)(F)F + water, O -> CC(O)c1cocc1C(F)(F)F + methane, C
Broken: C-C in CC(C)c1cocc1C(F)(F)F 322.3, O-H in water, O 496.4
Formed: C-O in CC(O)c1cocc1C(F)(F)F 351.3, C-H in methane, C 438.0
ΔH = 818.7 - 789.3 = 29.4 kJ/mol

COc1ccc(CC(CO)CO)cc1 + bromine, BrBr -> OCC(CO)CBr + COc1ccc(Br)cc1
Broken: C-C in COc1ccc(CC(CO)CO)cc1 436.6, Br-Br in bromine, BrBr 192.5
Formed: C-Br in OCC(CO)CBr 299.8, C-Br in COc1ccc(Br)cc1 346.6
ΔH = 629.1 - 646.4 = -17.3 kJ/mol

Cc1c[nH]c(Cc2ccccc2)n1 + hydrogen peroxide, OO -> water, O + OCc1c[nH]c(Cc2ccccc2)n1
Broken: H-C in Cc1c[nH]c(Cc2ccccc2)n1 379.3, O-O in hydrogen peroxide, OO 209.5
Formed: H-O in water, O 496.4, C-O in OCc1c[nH]c(Cc2ccccc2)n1 349.0
ΔH = 588.8 - 845.4 = -256.6 kJ/mol

[N-]=[N+]=NC=CCF + chloromethane, CCl -> methane, C + [N-]=[N+]=NC=CC(F)Cl
Broken: H-C in [N-]=[N+]=NC=CCF 340.9, C-Cl in chloromethane, CCl 349.7
Formed: H-C in methane, C 438.0, C-Cl in [N-]=[N+]=NC=CC(F)Cl 279.1
ΔH = 690.6 - 717.1 = -26.5 kJ/mol

CC(=O)Cc1cccc(C)c1 + hydrogen chloride, Cl -> Cc1cccc(CCl)c1 + acetaldehyde, CC=O
Broken: C-C in CC(=O)Cc1cccc(C)c1 298.4, Cl-H in hydrogen chloride, Cl 431.1
Formed: C-Cl in Cc1cccc(CCl)c1 299.9, C-H in acetaldehyde, CC=O 372.9
ΔH = 729.5 - 672.8 = 56.7 kJ/mol

CC(=O)c1cscc1CO + chloromethane, CCl -> CC(=O)c1cscc1C(C)O + hydrogen chloride, Cl
Broken: C-H in CC(=O)c1cscc1CO 344.0, C-Cl in chloromethane, CCl 349.7
Formed: C-C in CC(=O)c1cscc1C(C)O 307.8, H-Cl in hydrogen chloride, Cl 431.1
ΔH = 693.7 - 738.9 = -45.2 kJ/mol